# Calculated conformers (gas phase, atoms numbered as in the SMILES, hydrogens last, from a machine-learned potential, ±0.4 kJ/mol)

## N#Cc1ccc2nc3cccc(OC(F)(F)F)c3nc2c1CO

conformer,shape,relative energy (kJ/mol)
1,C11-C12-O13-C14 -87°; C12-O13-C14-F15 63°; C20-C21-C22-O23 -61°; C21-C22-O23-H31 67°; hydrogen bond O23-H···N19 2.20 Å,0.0
2,C11-C12-O13-C14 3°; C12-O13-C14-F15 59°; C20-C21-C22-O23 -57°; C21-C22-O23-H31 67°; hydrogen bond O23-H···N19 2.15 Å,1.9

## N#Cc1ccc2nn[nH]c2c1SCCOc1ncsn1

conformer,shape,relative energy (kJ/mol)
1,C10-C11-S12-C13 -110°; C11-S12-C13-C14 52°; S12-C13-C14-O15 34°; C13-C14-O15-C16 57°; C14-O15-C16-N17 25°; hydrogen bond N9-H···N20 2.09 Å,0.0
2,C10-C11-S12-C13 111°; C11-S12-C13-C14 -88°; S12-C13-C14-O15 51°; C13-C14-O15-C16 74°; C14-O15-C16-N17 3°,4.1
3,C10-C11-S12-C13 -103°; C11-S12-C13-C14 50°; S12-C13-C14-O15 57°; C13-C14-O15-C16 -160°; C14-O15-C16-N17 -9°,4.6
4,C10-C11-S12-C13 -101°; C11-S12-C13-C14 52°; S12-C13-C14-O15 57°; C13-C14-O15-C16 -163°; C14-O15-C16-N17 -12°,4.7
5,C10-C11-S12-C13 -65°; C11-S12-C13-C14 -75°; S12-C13-C14-O15 57°; C13-C14-O15-C16 69°; C14-O15-C16-N17 -178°,5.0